Enthalpies of homolysis, computed (gas phase, 298.15 K, machine-learned potential, ±1.9 kJ/mol)

FCC1=NNCC1

bond: radicals formed; enthalpy of homolysis (kJ/mol)
- C-F: fluorine atom ([F]) + [CH2]C1=NNCC1; 396.2
- C-C: [CH2]F + [C]1=NNCC1; 440.6
- C-H: F[CH]C1=NNCC1 + hydrogen atom ([H]); 352.3
- N-H: FCC1=N[N]CC1 + hydrogen atom ([H]); 365.5
- C-H: FCC1=NN[CH]C1 + hydrogen atom ([H]); 377.0
- C-H: FCC1=NNC[CH]1 + hydrogen atom ([H]); 345.3

N#CCC1=NNCC1

- C-C: [C]#N + [CH2]C1=NNCC1; 431.2
- C-C: [CH2]C#N + [C]1=NNCC1; 405.7
- C-H: N#C[CH]C1=NNCC1 + hydrogen atom ([H]); 324.3
- N-H: N#CCC1=N[N]CC1 + hydrogen atom ([H]); 366.0
- C-H: N#CCC1=NN[CH]C1 + hydrogen atom ([H]); 377.5
- C-H: N#CCC1=NNC[CH]1 + hydrogen atom ([H]); 340.8